Calculated positions (Å) and forces (eV/Å, ±0.009), distorted molecules. Atoms in the order of the SMILES, hydrogens last

# CC(=O)O[C@@H](O)[C@H](O)Cc1cccs1

Energy above the relaxed shape: 3.616 eV

atom	x (Å)	y (Å)	z (Å)	Fx (eV/Å)	Fy (eV/Å)	Fz (eV/Å)
C1	-3.105	-1.591	0.902	0.016	0.017	-0.009
C2	-2.465	-0.614	-0.032	-0.052	-0.038	0.005
O3	-2.678	-0.528	-1.216	0.007	0.006	-0.006
O4	-1.595	0.187	0.614	0.034	0.007	0.036
C5	-0.854	1.060	-0.249	-0.036	0.045	-0.026
O6	-1.664	2.047	-0.796	0.025	0.003	0.011
C7	0.183	1.746	0.614	-0.311	0.393	-0.137
O8	0.953	2.610	-0.198	0.027	-0.061	0.048
C9	1.133	0.769	1.296	-3.999	5.998	6.101
C10	1.450	-0.294	0.651	9.806	-5.734	-11.798
C11	2.693	-0.049	-0.595	-2.327	-1.598	1.821
C12	2.978	-1.229	-1.337	-0.289	2.113	1.100
C13	2.228	-2.297	-0.933	-0.623	0.174	0.730
S14	1.181	-1.868	0.352	-1.459	-2.398	0.637
H15	-2.337	-2.246	1.311	0.002	-0.013	0.002
H16	-3.565	-1.059	1.732	-0.001	0.006	0.006
H17	-3.846	-2.173	0.367	-0.005	-0.008	-0.008
H18	-0.390	0.451	-1.025	0.013	0.000	-0.004
H19	-2.195	1.621	-1.479	0.001	-0.006	-0.003
H20	-0.352	2.314	1.382	0.033	0.016	-0.012
H21	0.334	3.133	-0.715	-0.003	-0.022	0.002
H22	1.923	1.362	1.756	0.199	-0.183	-0.162
H23	0.595	0.263	2.096	-0.730	1.147	1.206
H24	3.161	0.909	-0.764	-0.136	0.133	0.242
H25	3.706	-1.283	-2.133	0.014	0.076	0.019
H26	2.243	-3.304	-1.311	-0.205	-0.074	0.200

# OCC/C(CO)=N\O

Energy above the relaxed shape: 1.993 eV

atom	x (Å)	y (Å)	z (Å)	Fx (eV/Å)	Fy (eV/Å)	Fz (eV/Å)
O1	1.376	1.762	0.534	4.061	-1.754	-2.246
C2	0.225	1.401	1.081	-2.673	-2.434	3.787
C3	-0.759	0.819	0.096	-3.201	-0.027	-1.140
C4	-0.573	-0.605	-0.417	7.515	9.588	-5.066
C5	0.672	-0.668	-1.543	-1.447	-4.211	3.524
O6	1.963	-0.636	-0.816	-1.402	1.028	-1.560
N7	-0.936	-1.650	-0.051	-4.035	-7.365	3.121
O8	-1.931	-1.432	0.954	0.270	0.431	0.190
H9	1.848	0.891	0.107	-1.624	2.783	1.316
H10	-0.301	2.277	1.601	0.986	-1.033	-0.798
H11	0.335	0.534	1.952	-0.084	2.020	-1.653
H12	-0.807	1.526	-0.782	0.113	-0.811	0.690
H13	-1.805	0.791	0.516	1.067	0.428	-0.076
H14	0.488	-1.704	-2.033	0.752	1.913	0.407
H15	0.629	0.150	-2.164	0.077	1.615	-1.427
H16	1.951	-1.376	-0.235	0.006	-0.927	0.664
H17	-2.229	-2.299	1.146	-0.381	-1.241	0.266